Bond dissociation enthalpies of C=Cc1ncccc1N, calculated (gas phase, 298.15 K, ±0.02 eV)

bond  radicals formed        bond dissociation enthalpy (eV)
C-C   [CH]=C + Nc1[c]nccc1   4.791
C-N   C=Cc1[c]cccn1 + [NH2]  4.458
C-H   [CH]=Cc1ncccc1N + [H]  4.712
C-H   C=[C]c1ncccc1N + [H]   4.452
C-H   C=Cc1n[c]ccc1N + [H]   4.667
C-H   C=Cc1nc[c]cc1N + [H]   4.905
C-H   C=Cc1ncc[c]c1N + [H]   4.878
N-H   C=Cc1ncccc1[NH] + [H]  3.874